Calculated electron affinities of radicals (gas phase, 298.15 K, from a machine-learned potential, ±0.5 kcal/mol):

radical: anion, electron affinity (kcal/mol)
- [NH]C=CC=Cc1ccc(C(F)(F)F)cc1: [NH-]C=CC=Cc1ccc(C(F)(F)F)cc1, 49.9
- [NH]C=CC=Cc1ccc(N)cc1: [NH-]C=CC=Cc1ccc(N)cc1, 34.4
- [NH]c1ccc(C=CC=CN)cc1: [NH-]c1ccc(C=CC=CN)cc1, 41.2
- [NH]C=CC=Cc1ccc([N+](=O)[O-])cc1: [NH-]C=CC=Cc1ccc([N+](=O)[O-])cc1, 58.2
- [C]#CC=CC=CC#C: [C-]#CC=CC=CC#C, 75.8
- [C]#CC=CC=CC=C: [C-]#CC=CC=CC=C, 71.9
- [C]#CC=CC=CC=O: [C-]#CC=CC=CC=O, 85.0
- [C]#CC=CC=CCC: [C-]#CC=CC=CCC, 69.4
- [C]#CCC=CC=C: [C-]#CCC=CC=C, 70.0
- [C]#CCC=CC=CC#CC: [C-]#CCC=CC=CC#CC, 71.9